Computed isomers (isolated molecules, 298.15 K)

**C9H14O3 (±0.01 eV)**

| isomer | enthalpy above the lowest of these (eV) |
| --- | --- |
| CC(=O)O[C@@H]1C[C@@H](C2CC2)CO1 | 0.000 |
| CC(=O)O[C@@H]1C[C@H](C2CC2)CO1 | 0.024 |

**C10H14N4O3 (±0.012 eV)**

| isomer | enthalpy above the lowest of these (eV) |
| --- | --- |
| NC(=O)[C@@H]1C[C@@H](OCc2ncccn2)OCN1 | 0.000 |
| NC(=O)[C@@H]1C[C@H](OCc2ncccn2)OCN1 | 0.118 |

**C11H11NO4 (±0.011 eV)**

| isomer | enthalpy above the lowest of these (eV) |
| --- | --- |
| Cc1ccc(/C=N/OC(=O)CC(=O)O)cc1 | 0.000 |
| Cc1ccc(/C=N\OC(=O)CC(=O)O)cc1 | 0.115 |

**C6H7FO3 (±0.02 eV)**

| isomer | enthalpy above the lowest of these (eV) |
| --- | --- |
| O=C[C@@H](/C=C\C(=O)O)CF | 0.000 |
| O=C[C@@H](/C=C/CF)C(=O)O | 0.174 |

**C13H9N5 (±0.012 eV)**

| isomer | enthalpy above the lowest of these (eV) |
| --- | --- |
| C(=N\c1ncc2ccccc2n1)/c1ccncn1 | 0.000 |
| C(=N/c1ncc2ccccc2n1)/c1ccncn1 | 0.210 |

**C5H3NO2S (±0.018 eV)**

| isomer | enthalpy above the lowest of these (eV) |
| --- | --- |
| O=Cc1csc(C=O)n1 | 0.000 |
| C#COc1cnc(O)s1 | 2.465 |

**C6H12O (±0.014 eV)**

| isomer | enthalpy above the lowest of these (eV) |
| --- | --- |
| CC[C@@H](C)C(C)=O | 0.000 |
| CCCCC(C)=O | 0.030 |
| CC(C)CCC=O | 0.288 |
| C=C(O)CC(C)C | 0.461 |
| C=C[C@@H](O)C(C)C | 0.721 |
| CC(C)/C=C/CO | 0.797 |
| C=CC[C@@H](C)CO | 0.850 |
| C=CCOCCC | 1.269 |

**C4H9BN2O2 (±0.018 eV)**

| isomer | enthalpy above the lowest of these (eV) |
| --- | --- |
| C[C@@](N)(C#N)CB(O)O | 0.000 |
| N#C[C@@H](CN)CB(O)O | 0.087 |
| CC[C@@](N)(C#N)B(O)O | 0.132 |
| NC/C=C/C=N/B(O)O | 0.415 |